**Enthalpies of isomers of C3H6N2O2S (computed, isolated molecules, 298.15 K, machine-learned potential, ±0.008 eV)**

isomer,enthalpy above the lowest of these (eV)
NC(=O)C/C(S)=N\O,0.100
NC(=O)C/C(S)=N/O,0.000